## Molecules in contact (calculated, gas phase, best geometry found, against the relaxed molecules far apart, machine-learned potential, ±0.004 eV)

pair,interaction energy (eV),closest contact
CCCB(C)C with FC(F)F,-0.049,H···H 2.32 Å
CC(=O)[O-] with C1CCCCC1,-0.155,O···H 2.44 Å
C[C@@H](F)CCO with Clc1ccccc1,-0.163,H···H 2.58 Å
C=COC[SiH3] with ClC(Cl)Cl,-0.195,O···H 2.16 Å
N/C=C/Cl with c1ccoc1,-0.197,H···O 2.20 Å
Cc1ccccc1 with OO,-0.221,C···H 2.41 Å
CC(N)=O with c1ccc2ccccc2c1,-0.259,H···C 2.77 Å
O=CC[C@@H](O)S with CC=O,-0.282,H···O 1.85 Å
CC[C@@H](O)Cl with OC=O,-0.351,H···O 1.85 Å
C/C(N)=N/O with O,-0.369,H···H 1.96 Å
CO[C@@H](Cl)CO with Oc1ccccc1,-0.410,O···H 1.83 Å
Oc1ccccc1 with CS(C)(=O)=O,-0.437,H···O 1.88 Å

24
CCCB(C)C and FC(F)F, interaction energy -0.049 eV
C 2.878 0.673 0.111
C 1.415 0.253 0.109
C 0.571 1.049 -0.884
B -0.983 0.812 -0.920
C -1.792 0.335 0.340
C -1.747 1.047 -2.270
H 3.316 0.550 -0.880
H 3.466 0.083 0.814
H 2.976 1.723 0.388
H 1.007 0.363 1.116
H 1.354 -0.811 -0.139
H 1.002 0.971 -1.887
H 0.656 2.120 -0.635
H -1.240 0.296 1.277
H -2.189 -0.668 0.141
H -2.677 0.958 0.488
H -1.674 0.103 -2.826
H -2.810 1.263 -2.163
H -1.283 1.801 -2.906
F 0.375 -3.599 2.238
C -0.431 -2.549 2.095
F -1.675 -2.995 1.934
F -0.385 -1.829 3.213
H -0.128 -1.948 1.244

25
CC(=O)[O-] and C1CCCCC1, interaction energy -0.155 eV
C -0.614 3.812 1.365
C -0.311 2.448 0.714
O 0.865 2.022 0.809
O -1.284 1.893 0.146
H 0.256 4.203 1.890
H -0.923 4.517 0.593
H -1.450 3.705 2.058
C 0.494 -0.498 -1.590
C -0.689 -1.458 -1.529
C -1.274 -1.472 -0.108
C -0.180 -1.285 0.955
C 1.151 -1.842 0.463
C 1.656 -1.009 -0.724
H 0.165 0.469 -1.205
H 0.827 -0.356 -2.621
H -1.461 -1.163 -2.243
H -0.363 -2.464 -1.816
H -1.985 -0.651 -0.012
H -1.811 -2.412 0.057
H -0.480 -1.762 1.891
H -0.052 -0.218 1.147
H 1.021 -2.889 0.163
H 1.893 -1.837 1.264
H 2.201 -0.145 -0.343
H 2.348 -1.610 -1.324